Geometry and vibrations, computed (gas phase, Å, at the energy minimum)

C=C[C@H]1CCC[C@@H](C(=O)Nc2cccc3ccccc23)CC1, C20H23NO:

Frequencies (harmonic, cm-1): 8, 17, 40, 56, 79, 96, 121, 138, 169, 178, 192, 226, 241, 279, 283, 299, 311, 358, 365, 390, 418, 434, 470, 472, 496, 514, 522, 538, 573, 574, 618, 642, 649, 697, 736, 741, 752, 784, 787, 799, 804, 844, 866, 867, 882, 891, 919, 925, 935, 944, 963, 981, 990, 996, 1012, 1025, 1026, 1037, 1047, 1051, 1071, 1083, 1106, 1110, 1143, 1161, 1175, 1179, 1192, 1198, 1216, 1230, 1231, 1236, 1274, 1284, 1296, 1309, 1318, 1330, 1335, 1355, 1360, 1372, 1381, 1390, 1398, 1406, 1415, 1424, 1439, 1458, 1470, 1488, 1491, 1498, 1499, 1505, 1514, 1534, 1577, 1628, 1642, 1676, 1690, 1750, 2976, 3012, 3017, 3020, 3029, 3037, 3040, 3062, 3066, 3072, 3084, 3091, 3131, 3155, 3175, 3178, 3182, 3195, 3201, 3208, 3240, 3254, 3666
Zero-point energy: 10.539 eV
Entropy at 298.15 K (vibrations below 60 cm^-1 counted as 60): 593.8 J/(mol K)
Rotational constants (GHz): 0.718, 0.115, 0.106

45
C20H23NO
C -2.15 -5.32 0.63
C -2.01 -5.03 -0.66
C -1.38 -3.80 -1.25
C -2.45 -3.08 -2.09
C -2.01 -1.79 -2.78
C -1.81 -0.62 -1.81
C -0.42 -0.52 -1.19
C -0.49 0.33 0.07
O -1.37 0.17 0.91
N 0.53 1.23 0.20
C 0.81 2.11 1.26
C 0.19 1.99 2.49
C 0.53 2.88 3.53
C 1.47 3.85 3.36
C 2.11 4.00 2.11
C 3.08 5.01 1.91
C 3.70 5.18 0.70
C 3.36 4.33 -0.38
C 2.42 3.34 -0.21
C 1.78 3.14 1.03
C 0.23 -1.87 -0.83
C -0.70 -2.91 -0.21
H -2.64 -6.23 0.94
H -1.79 -4.66 1.41
H -2.41 -5.73 -1.39
H -0.60 -4.14 -1.94
H -2.81 -3.78 -2.84
H -3.30 -2.85 -1.44
H -2.78 -1.52 -3.49
H -1.10 -1.96 -3.37
H -2.02 0.32 -2.32
H -2.54 -0.70 -1.01
H 0.25 -0.02 -1.90
H 1.17 1.26 -0.57
H -0.55 1.22 2.64
H 0.03 2.76 4.49
H 1.73 4.53 4.17
H 3.33 5.66 2.74
H 4.44 5.95 0.56
H 3.83 4.47 -1.34
H 2.18 2.73 -1.07
H 1.06 -1.67 -0.15
H 0.67 -2.29 -1.74
H -0.10 -3.56 0.44
H -1.44 -2.42 0.43

C=C[C@H]1CCC[C@]([C@@H](N)C(C)C)(N(C)c2cnn[nH]2)S1, C14H25N5S:

Frequencies (harmonic, cm-1): 35, 51, 64, 70, 82, 89, 118, 136, 145, 168, 189, 211, 218, 224, 242, 244, 265, 282, 300, 309, 312, 329, 349, 370, 382, 396, 412, 429, 483, 494, 524, 555, 592, 607, 666, 683, 715, 740, 754, 796, 813, 844, 868, 881, 908, 922, 931, 940, 950, 957, 972, 989, 995, 1003, 1024, 1031, 1052, 1058, 1072, 1084, 1094, 1108, 1120, 1138, 1150, 1164, 1174, 1176, 1201, 1208, 1235, 1240, 1247, 1260, 1274, 1310, 1328, 1331, 1338, 1360, 1368, 1384, 1390, 1397, 1404, 1410, 1412, 1427, 1430, 1456, 1456, 1463, 1487, 1491, 1494, 1497, 1502, 1505, 1510, 1516, 1534, 1640, 1657, 1689, 2997, 3008, 3019, 3026, 3027, 3040, 3044, 3050, 3053, 3064, 3074, 3085, 3097, 3100, 3108, 3114, 3151, 3153, 3163, 3173, 3245, 3272, 3402, 3493, 3572
Zero-point energy: 10.652 eV
Entropy at 298.15 K (vibrations below 60 cm^-1 counted as 60): 617.8 J/(mol K)
Rotational constants (GHz): 0.406, 0.291, 0.224

45
C14H25N5S
C -0.43 5.01 0.95
C 0.25 3.87 1.03
C -0.34 2.49 0.93
C -1.85 2.43 0.85
C -2.36 0.99 0.83
C -1.80 0.17 -0.33
C -0.27 0.02 -0.35
C 0.12 -0.72 -1.67
N 1.51 -0.46 -2.08
C -0.14 -2.24 -1.60
C -0.48 -2.78 -2.99
C 1.02 -3.05 -1.01
N 0.23 -0.60 0.88
C -0.57 -1.49 1.71
C 1.52 -0.42 1.34
C 2.03 -0.38 2.62
N 3.38 -0.23 2.54
N 3.74 -0.18 1.29
N 2.62 -0.31 0.55
S 0.42 1.72 -0.53
H -1.50 5.03 0.80
H 0.08 5.96 1.03
H 1.33 3.89 1.18
H 0.01 1.90 1.79
H -2.19 2.96 -0.04
H -2.28 2.95 1.72
H -3.44 0.99 0.76
H -2.11 0.52 1.79
H -2.27 -0.81 -0.34
H -2.07 0.65 -1.26
H -0.57 -0.32 -2.42
H 1.79 -1.13 -2.78
H 1.57 0.46 -2.51
H -1.01 -2.39 -0.96
H -1.37 -2.29 -3.39
H -0.67 -3.85 -2.95
H 0.33 -2.62 -3.69
H 1.35 -2.67 -0.04
H 1.88 -3.05 -1.67
H 0.71 -4.08 -0.88
H -1.51 -1.72 1.23
H -0.03 -2.42 1.87
H -0.78 -1.04 2.69
H 1.53 -0.45 3.56
H 2.61 -0.31 -0.46

C=C[C@H]1CCC[C@@]([C@@H](N)C(C)C)(N(C)c2cnn[nH]2)S1, C14H25N5S:

Frequencies (harmonic, cm-1): 35, 51, 56, 68, 93, 100, 123, 141, 163, 177, 201, 213, 228, 238, 244, 254, 266, 275, 296, 312, 329, 332, 344, 357, 378, 392, 411, 422, 459, 461, 512, 592, 600, 630, 658, 679, 721, 732, 747, 790, 797, 800, 827, 878, 911, 921, 938, 941, 942, 965, 971, 985, 994, 1013, 1019, 1038, 1051, 1060, 1075, 1080, 1099, 1119, 1126, 1141, 1146, 1156, 1162, 1190, 1199, 1213, 1217, 1229, 1247, 1262, 1268, 1303, 1310, 1321, 1326, 1359, 1362, 1370, 1381, 1386, 1391, 1394, 1404, 1412, 1424, 1450, 1461, 1464, 1485, 1494, 1501, 1503, 1506, 1513, 1514, 1516, 1528, 1633, 1648, 1688, 3002, 3023, 3033, 3041, 3043, 3043, 3047, 3050, 3059, 3087, 3091, 3095, 3103, 3103, 3114, 3129, 3133, 3143, 3154, 3155, 3239, 3276, 3502, 3546, 3587
Zero-point energy: 10.657 eV
Entropy at 298.15 K (vibrations below 60 cm^-1 counted as 60): 614.5 J/(mol K)
Rotational constants (GHz): 0.367, 0.308, 0.205

45
C14H25N5S
C -0.63 -2.20 -4.54
C -0.01 -1.43 -3.65
C 0.03 -1.72 -2.18
C 1.45 -1.73 -1.62
C 1.47 -2.17 -0.16
C 0.29 -1.64 0.65
C -0.21 -0.24 0.27
C -1.35 0.15 1.25
N -0.77 0.28 2.60
C -2.21 1.36 0.83
C -1.65 2.72 1.26
C -3.63 1.20 1.38
N 0.85 0.80 0.29
C 0.96 1.77 -0.79
C 2.04 0.58 0.96
C 3.36 0.81 0.61
N 4.15 0.45 1.66
N 3.40 0.01 2.63
N 2.12 0.10 2.22
S -0.99 -0.42 -1.39
H -0.62 -1.96 -5.59
H -1.16 -3.09 -4.23
H 0.51 -0.53 -3.97
H -0.45 -2.68 -2.00
H 1.88 -0.73 -1.73
H 2.05 -2.40 -2.23
H 1.44 -3.26 -0.12
H 2.42 -1.87 0.29
H 0.52 -1.69 1.71
H -0.57 -2.30 0.51
H -2.01 -0.72 1.28
H -1.47 0.07 3.30
H -0.50 1.25 2.76
H -2.28 1.36 -0.26
H -2.19 3.51 0.75
H -0.59 2.83 1.04
H -1.79 2.88 2.33
H -3.61 1.13 2.47
H -4.25 2.06 1.11
H -4.10 0.30 0.98
H 1.44 1.37 -1.68
H -0.03 2.13 -1.07
H 1.55 2.61 -0.42
H 3.77 1.20 -0.30
H 1.34 -0.13 2.81

C=C[C@H]1CCC[C@](C)(CO)CC1, C11H20O:

Frequencies (harmonic, cm-1): 65, 75, 108, 130, 197, 215, 223, 244, 254, 263, 278, 308, 347, 365, 410, 428, 463, 486, 511, 582, 674, 708, 798, 830, 851, 907, 922, 932, 951, 960, 985, 988, 1008, 1021, 1060, 1067, 1084, 1106, 1113, 1136, 1144, 1188, 1202, 1238, 1243, 1256, 1270, 1301, 1312, 1316, 1326, 1335, 1350, 1370, 1382, 1394, 1400, 1404, 1409, 1451, 1463, 1486, 1488, 1490, 1496, 1502, 1506, 1515, 1522, 1691, 2988, 3003, 3010, 3013, 3020, 3025, 3027, 3028, 3033, 3052, 3064, 3069, 3071, 3089, 3098, 3123, 3126, 3141, 3231, 3864
Zero-point energy: 7.971 eV
Entropy at 298.15 K (vibrations below 60 cm^-1 counted as 60): 464.0 J/(mol K)
Rotational constants (GHz): 1.751, 0.507, 0.469

32
C11H20O
C -4.13 -1.30 0.16
C -3.20 -0.40 -0.19
C -1.72 -0.64 -0.13
C -1.15 -0.59 -1.55
C 0.37 -0.71 -1.67
C 1.12 0.54 -1.19
C 1.47 0.59 0.31
C 1.73 2.04 0.70
C 2.75 -0.21 0.50
O 3.08 -0.25 1.89
C 0.37 -0.01 1.20
C -1.07 0.35 0.84
H -5.18 -1.07 0.10
H -3.84 -2.28 0.52
H -3.52 0.57 -0.55
H -1.56 -1.64 0.27
H -1.62 -1.39 -2.13
H -1.46 0.35 -2.02
H 0.61 -0.87 -2.73
H 0.72 -1.60 -1.15
H 0.52 1.42 -1.44
H 2.05 0.65 -1.75
H 0.80 2.62 0.66
H 2.44 2.51 0.01
H 2.13 2.11 1.71
H 2.61 -1.22 0.11
H 3.56 0.27 -0.07
H 3.87 -0.78 1.99
H 0.58 0.31 2.23
H 0.47 -1.10 1.21
H -1.12 1.37 0.42
H -1.67 0.37 1.74

C=C[C@H]1CCC[C@](C=C)(/N=N/c2cc(CN)nc(CN)n2)C1, C16H24N6:

Frequencies (harmonic, cm-1): 11, 22, 29, 32, 57, 67, 76, 103, 110, 142, 152, 165, 190, 195, 212, 236, 243, 263, 286, 292, 310, 322, 330, 350, 376, 414, 418, 458, 471, 489, 535, 543, 570, 580, 592, 642, 663, 678, 720, 735, 780, 804, 835, 866, 889, 891, 898, 910, 915, 926, 932, 939, 946, 953, 971, 984, 989, 1004, 1024, 1026, 1031, 1043, 1066, 1084, 1107, 1123, 1133, 1135, 1148, 1151, 1173, 1184, 1189, 1241, 1243, 1272, 1284, 1308, 1313, 1328, 1336, 1341, 1344, 1349, 1368, 1384, 1385, 1390, 1396, 1409, 1415, 1422, 1453, 1457, 1458, 1474, 1483, 1486, 1487, 1499, 1508, 1579, 1611, 1629, 1672, 1675, 1688, 1690, 2989, 3015, 3032, 3038, 3044, 3045, 3050, 3075, 3084, 3090, 3102, 3103, 3123, 3133, 3148, 3155, 3160, 3212, 3240, 3245, 3496, 3499, 3579, 3580
Zero-point energy: 10.709 eV
Entropy at 298.15 K (vibrations below 60 cm^-1 counted as 60): 652.9 J/(mol K)
Rotational constants (GHz): 0.417, 0.152, 0.128

46
C16H24N6
C 1.77 5.10 -0.10
C 1.26 3.99 -0.63
C 0.55 2.89 0.11
C 0.49 3.08 1.62
C -0.21 1.91 2.29
C -1.61 1.68 1.72
C -1.61 1.55 0.20
C -2.99 1.47 -0.41
C -4.14 1.50 0.26
N -0.93 0.33 -0.32
N -0.77 -0.56 0.52
C -0.10 -1.71 -0.01
C -0.56 -2.96 0.37
C 0.13 -4.05 -0.13
C -0.27 -5.47 0.17
N 0.82 -6.33 0.63
N 1.21 -3.89 -0.92
C 1.58 -2.64 -1.20
C 2.80 -2.45 -2.06
N 2.72 -1.37 -3.03
N 0.97 -1.53 -0.78
C -0.86 2.72 -0.45
H 1.73 5.29 0.97
H 2.25 5.84 -0.72
H 1.33 3.84 -1.70
H 1.09 1.96 -0.09
H 1.50 3.20 2.03
H -0.05 4.01 1.84
H -0.29 2.08 3.36
H 0.39 1.01 2.16
H -2.24 2.55 1.96
H -2.07 0.81 2.17
H -3.00 1.36 -1.49
H -5.08 1.45 -0.27
H -4.19 1.60 1.33
H -1.42 -3.06 1.02
H -1.06 -5.48 0.91
H -0.68 -5.91 -0.74
H 1.17 -5.98 1.51
H 1.58 -6.26 -0.03
H 3.01 -3.39 -2.57
H 3.65 -2.26 -1.39
H 2.41 -0.53 -2.56
H 2.01 -1.58 -3.71
H -1.43 3.64 -0.26
H -0.83 2.57 -1.53